Enthalpies of isomers of C13H23N3O (calculated, gas phase, 298.15 K, ±0.3 kcal/mol)

| isomer | relative enthalpy (kcal/mol) |
| --- | --- |
| NC[C@]1(/C=N\O)C[C@H]2NC[C@@H]3CCCC[C@@]32C1 | 0.0 |
| NC[C@]1(/C=N\O)C[C@H]2NC[C@@H]3CCCC[C@]32C1 | 32.5 |
| NC[C@]1(/C=N/O)C[C@H]2NC[C@H]3CCCC[C@]32C1 | 7.2 |
| NC[C@]1(/C=N/O)C[C@@H]2NC[C@H]3CCCC[C@@]32C1 | 32.0 |